# Bond dissociation enthalpies of C1Cc2n[nH]nc2N1 (calculated, gas phase, 298.15 K, from a machine-learned potential, ±0.5 kcal/mol)

bond	radicals formed	bond dissociation enthalpy (kcal/mol)
C-H	[CH]1Cc2n[nH]nc2N1 + hydrogen atom ([H])	91.8
N-H	C1CC2=N[N]N=C2N1 + hydrogen atom ([H])	91.0
C-H	[CH]1CNc2n[nH]nc21 + hydrogen atom ([H])	86.7
N-H	C1Cc2n[nH]nc2[N]1 + hydrogen atom ([H])	84.9